## Bond dissociation enthalpies of CC(=CCl)C(F)F, calculated (gas phase, 298.15 K, machine-learned potential, ±1.8 kJ/mol)

bond: radicals formed; bond dissociation enthalpy (kJ/mol)
C-H: CC(=[C]Cl)C(F)F + hydrogen atom, [H]; 458.1
C-C: methyl radical, [CH3] + FC(F)[C]=CCl; 443.7
C-F: CC([CH]F)=CCl + fluorine atom, [F]; 441.2
C-C: C[C]=CCl + F[CH]F; 428.4
C-Cl: [CH]=C(C)C(F)F + chlorine atom, [Cl]; 401.0
C-H: CC(=CCl)[C](F)F + hydrogen atom, [H]; 384.6
C-H: [CH2]C(=CCl)C(F)F + hydrogen atom, [H]; 372.7